Geometry, computed (isolated molecules, Å, at the energy minimum)

40
C18H16N2O4
H -1.697 0.427 1.575
H 4.054 0.437 4.687
C 3.619 2.454 4.092
C -0.448 -1.194 -4.253
C 0.664 0.833 0.448
H 0.966 0.739 -2.818
C 0.787 -1.333 -3.385
C 2.806 3.274 3.314
C -1.685 0.059 0.561
C -1.613 -0.765 -2.112
O -5.158 -0.889 0.122
N -1.650 -1.145 -3.439
C 2.428 0.517 3.295
O 0.181 -3.640 -3.048
O 0.594 0.759 1.807
C 0.826 -0.228 -2.332
C 3.427 1.078 4.083
C -2.818 -0.499 -0.026
H 1.168 3.347 1.913
H -3.170 -0.715 2.542
H 2.953 4.344 3.320
C -2.780 -0.894 -1.351
H -0.359 -0.282 -4.849
H 1.687 -0.359 -1.680
C -4.110 -0.689 0.708
O 1.575 1.360 -0.133
C 0.849 -2.690 -2.720
C 1.803 2.724 2.525
H 1.684 -1.254 -4.007
H -3.681 -1.299 -1.795
H -0.530 -2.038 -4.934
N -4.046 -0.606 2.067
C -0.448 -0.239 -1.523
C -0.517 0.190 -0.186
H 1.574 -2.773 -1.889
H 2.258 -0.550 3.271
H -4.882 -0.854 2.564
H -2.337 -1.847 -3.646
H 4.398 2.888 4.703
C 1.631 1.349 2.528
SMILES: NC(=O)c1cc2c(c(C(=O)Oc3ccccc3)c1)C[C@@H](C=O)CN2

44
C17H24N2O
N 4.132 2.027 -1.386
H -3.453 0.272 0.570
H 4.502 2.757 -0.804
H -3.758 0.214 4.067
H -1.799 0.219 5.477
H 4.247 2.129 -2.376
C -1.503 0.922 1.158
C -0.494 0.795 2.306
H -3.924 -1.355 2.134
C -1.013 0.183 -0.083
N 0.292 0.642 -0.490
C 3.028 -0.077 -2.891
O 2.644 1.656 0.253
H -0.723 -1.078 -2.244
H 2.649 -1.328 -5.890
H 4.075 0.159 -3.027
H 0.893 1.068 0.200
H -3.455 1.228 2.026
C 0.302 -0.793 -2.426
C -1.030 1.147 3.696
H -1.579 1.981 0.893
H -1.728 0.349 -0.894
C 2.358 -0.942 -3.723
H -0.104 -0.228 2.332
H 0.790 -3.258 -4.443
C 0.962 -2.210 -4.682
C 3.009 1.417 -0.895
H -3.276 -1.432 4.415
H -0.201 1.515 4.303
H -0.933 -0.862 4.409
H 3.159 -2.675 -4.853
C -2.995 -0.832 2.369
C 2.469 -1.838 -4.945
C 0.962 0.104 -1.550
H 0.275 -1.905 -5.470
C -1.655 -0.041 4.426
C -2.985 -0.534 3.867
C 1.030 -1.277 -3.487
H 0.364 1.434 2.089
C 2.322 0.466 -1.801
H -2.185 -1.523 2.116
H -1.005 -0.899 0.121
C -2.915 0.433 1.508
H -1.747 1.972 3.628
SMILES: NC(=O)c1cc2c(cc1NCC1CCCCCC1)CC2

48
C19H24N4O
C -0.347 0.237 0.896
H 0.542 0.602 0.376
C 1.497 0.470 -3.333
H -2.963 -2.279 2.388
H -1.673 -1.298 -3.727
H 1.903 0.401 2.525
C -1.690 0.355 -1.250
N 2.053 4.649 -3.143
H 3.806 4.383 -4.211
C 0.068 -0.639 2.071
H 1.973 -0.291 4.931
C -2.074 -1.930 1.857
H 3.610 1.922 -4.398
H 1.936 -1.677 3.831
C 1.739 1.859 -3.300
O 1.066 -2.290 -2.556
C 2.856 2.500 -3.881
H 2.194 -0.203 -3.815
N -1.047 -1.937 -3.275
C 0.172 -1.516 -2.838
H -0.694 -1.379 -0.453
H -3.102 -1.634 -0.023
H 0.497 0.975 3.424
C -1.256 -0.520 -0.069
H -1.552 -2.821 1.492
H -1.141 -2.918 -3.473
C -0.524 0.861 -2.055
H 0.608 -1.508 1.669
H -0.202 -2.923 3.590
H -2.222 1.232 -0.880
H 0.290 4.680 -2.082
C 1.352 -0.823 4.210
C 0.793 2.660 -2.634
N 0.130 -1.254 4.878
C -0.720 -2.033 3.986
C -1.159 -1.173 2.811
H 0.360 -1.801 5.696
C 1.016 4.061 -2.596
H -3.081 -0.220 1.022
C 0.996 0.081 3.041
H -1.705 -0.314 3.219
C 2.963 3.861 -3.779
C 0.364 -0.030 -2.744
H -2.381 -0.215 -1.873
H -1.591 -2.378 4.546
N -0.305 2.159 -2.009
H -0.877 1.120 1.270
C -2.477 -1.063 0.669
SMILES: NC(=O)c1cc2ccncc2nc1C[C@@H]1CC[C@H]2CNCC[C@@H]2C1

25
C10H6N6O3
O -0.394 -0.620 -5.331
N 1.407 0.696 5.156
O -3.997 -0.675 -2.629
N -2.095 -0.623 -3.825
H -2.688 -0.768 -4.628
C -1.341 -0.182 -0.441
C -2.795 -0.558 -2.614
C 1.168 0.419 2.787
H -2.000 0.037 2.157
C 2.061 0.643 3.979
C -2.013 -0.354 -1.430
N 1.327 -0.314 -4.070
N 1.042 -0.472 -5.268
H 1.932 0.851 5.995
C 0.919 0.133 0.433
C -0.457 0.023 0.654
O 3.266 0.760 3.849
C -0.761 -0.519 -4.065
N -0.147 0.314 3.012
H 1.304 0.059 -0.574
N 0.231 -0.331 -3.239
C 1.746 0.335 1.524
H 0.408 0.596 5.168
H 2.817 0.429 1.434
C -0.939 0.121 1.963
SMILES: NC(=O)c1ccc(C#CC(=O)Nc2nnno2)cn1